Computed enthalpies of homolysis (isolated molecules, 298.15 K, ±0.02 eV)

FC(F)c1ccccc1 (difluoromethylbenzene)

| bond | radicals formed | enthalpy of homolysis (eV) |
| --- | --- | --- |
| C-H | FC(F)c1[c]cccc1 + [H] (hydrogen atom) | 4.905 |
| C-H | FC(F)c1c[c]ccc1 + [H] (hydrogen atom) | 4.901 |
| C-H | FC(F)c1cc[c]cc1 + [H] (hydrogen atom) | 4.893 |
| C-F | [F] (fluorine atom) + F[CH]c1ccccc1 | 4.673 |
| C-C | F[CH]F + [c]1ccccc1 (phenyl radical) | 4.585 |
| C-H | F[C](F)c1ccccc1 + [H] (hydrogen atom) | 4.066 |

FCc1ccccc1 (fluoromethylbenzene)

| bond | radicals formed | enthalpy of homolysis (eV) |
| --- | --- | --- |
| C-H | FCc1cc[c]cc1 + [H] (hydrogen atom) | 4.887 |
| C-H | FCc1c[c]ccc1 + [H] (hydrogen atom) | 4.886 |
| C-H | FCc1[c]cccc1 + [H] (hydrogen atom) | 4.879 |
| C-C | [CH2]F + [c]1ccccc1 (phenyl radical) | 4.473 |
| C-F | [F] (fluorine atom) + [CH2]c1ccccc1 (benzyl radical) | 4.291 |
| C-H | F[CH]c1ccccc1 + [H] (hydrogen atom) | 3.779 |

N#Cc1ccc(-c2ccccc2)cc1 ((4-cyanophenyl)benzene)

| bond | radicals formed | enthalpy of homolysis (eV) |
| --- | --- | --- |
| C-C | [C]#N + [c]1ccc(-c2ccccc2)cc1 | 5.822 |
| C-C | N#Cc1cc[c]cc1 + [c]1ccccc1 (phenyl radical) | 5.143 |
| C-H | N#Cc1[c]cc(-c2ccccc2)cc1 + [H] (hydrogen atom) | 4.961 |
| C-H | N#Cc1c[c]c(-c2ccccc2)cc1 + [H] (hydrogen atom) | 4.908 |
| C-H | N#Cc1ccc(-c2cc[c]cc2)cc1 + [H] (hydrogen atom) | 4.906 |
| C-H | N#Cc1ccc(-c2c[c]ccc2)cc1 + [H] (hydrogen atom) | 4.894 |
| C-H | N#Cc1ccc(-c2[c]cccc2)cc1 + [H] (hydrogen atom) | 4.882 |

Nc1ccc(-c2ccccc2)cc1 ((4-aminophenyl)benzene)

| bond | radicals formed | enthalpy of homolysis (eV) |
| --- | --- | --- |
| C-C | Nc1cc[c]cc1 + [c]1ccccc1 (phenyl radical) | 5.156 |
| C-H | Nc1[c]cc(-c2ccccc2)cc1 + [H] (hydrogen atom) | 4.905 |
| C-H | Nc1ccc(-c2cc[c]cc2)cc1 + [H] (hydrogen atom) | 4.898 |
| C-H | Nc1ccc(-c2c[c]ccc2)cc1 + [H] (hydrogen atom) | 4.876 |
| C-H | Nc1ccc(-c2[c]cccc2)cc1 + [H] (hydrogen atom) | 4.871 |
| C-H | Nc1c[c]c(-c2ccccc2)cc1 + [H] (hydrogen atom) | 4.870 |
| C-N | [NH2] (amino radical) + [c]1ccc(-c2ccccc2)cc1 | 4.525 |
| N-H | [NH]c1ccc(-c2ccccc2)cc1 + [H] (hydrogen atom) | 3.892 |

O=C(O)Cc1ccccc1 (carboxymethylbenzene)

| bond | radicals formed | enthalpy of homolysis (eV) |
| --- | --- | --- |
| C-H | O=C(O)Cc1[c]cccc1 + [H] (hydrogen atom) | 4.900 |
| C-H | O=C(O)Cc1cc[c]cc1 + [H] (hydrogen atom) | 4.899 |
| C-H | O=C(O)Cc1c[c]ccc1 + [H] (hydrogen atom) | 4.888 |
| O-H | [O]C(=O)Cc1ccccc1 + [H] (hydrogen atom) | 4.733 |
| C-O | O=[C]Cc1ccccc1 + [OH] (hydroxyl radical) | 4.720 |
| C-C | [CH2]C(=O)O + [c]1ccccc1 (phenyl radical) | 4.245 |
| C-H | O=C(O)[CH]c1ccccc1 + [H] (hydrogen atom) | 3.639 |
| C-C | O=[C]O + [CH2]c1ccccc1 (benzyl radical) | 3.449 |

O=Cc1ccccc1 (benzaldehyde)

| bond | radicals formed | enthalpy of homolysis (eV) |
| --- | --- | --- |
| C-H | O=Cc1[c]cccc1 + [H] (hydrogen atom) | 4.915 |
| C-H | O=Cc1c[c]ccc1 + [H] (hydrogen atom) | 4.895 |
| C-H | O=Cc1cc[c]cc1 + [H] (hydrogen atom) | 4.893 |
| C-C | [CH]=O (formyl radical) + [c]1ccccc1 (phenyl radical) | 4.292 |
| C-H | O=[C]c1ccccc1 + [H] (hydrogen atom) | 3.942 |

O=S(=O)(O)Oc1ccccc1 (sulfooxybenzene)

| bond | radicals formed | enthalpy of homolysis (eV) |
| --- | --- | --- |
| C-H | O=S(=O)(O)Oc1[c]cccc1 + [H] (hydrogen atom) | 5.002 |
| C-H | O=S(=O)(O)Oc1cc[c]cc1 + [H] (hydrogen atom) | 4.924 |
| C-H | O=S(=O)(O)Oc1c[c]ccc1 + [H] (hydrogen atom) | 4.913 |
| O-H | [O]S(=O)(=O)Oc1ccccc1 + [H] (hydrogen atom) | 4.730 |
| C-O | [O]S(=O)(=O)O + [c]1ccccc1 (phenyl radical) | 4.412 |
| O-S | O=[S](=O)Oc1ccccc1 + [OH] (hydroxyl radical) | 4.006 |
| O-S | O=[S](=O)O + [O]c1ccccc1 (phenoxy radical) | 2.658 |

O=[N+]([O-])Nc1ccccc1 (nitroaminobenzene)

| bond | radicals formed | enthalpy of homolysis (eV) |
| --- | --- | --- |
| C-H | O=[N+]([O-])Nc1[c]cccc1 + [H] (hydrogen atom) | 4.925 |
| C-H | O=[N+]([O-])Nc1cc[c]cc1 + [H] (hydrogen atom) | 4.919 |
| C-H | O=[N+]([O-])Nc1c[c]ccc1 + [H] (hydrogen atom) | 4.909 |
| C-N | [NH][N+](=O)[O-] + [c]1ccccc1 (phenyl radical) | 4.441 |
| N-H | O=[N+]([O-])[N]c1ccccc1 + [H] (hydrogen atom) | 3.808 |
| N-N | O=[N+][O-] + [NH]c1ccccc1 | 1.507 |